# Conformers, calculated (gas phase, atoms numbered as in the SMILES, hydrogens last, machine-learned potential, ±0.1 kcal/mol)

## CC(C)C(=O)C(=O)c1ccc(F)cc1

{"conformer": "1", "shape": "C1-C2-C4-O5 -7°; C2-C4-C6-O7 -45°; C4-C6-C8-C9 -7°", "delta_e_kcal_per_mol": 0.00}
{"conformer": "2", "shape": "C1-C2-C4-O5 38°; C2-C4-C6-O7 -29°; C4-C6-C8-C9 -10°", "delta_e_kcal_per_mol": 0.88}
{"conformer": "3", "shape": "C1-C2-C4-O5 -92°; C2-C4-C6-O7 -52°; C4-C6-C8-C9 179°", "delta_e_kcal_per_mol": 1.62}

## CCC(=O)C(=O)C1CC1

{"conformer": "1", "shape": "C1-C2-C3-O4 -1°; C2-C3-C5-O6 0°; C3-C5-C7-C8 147°", "delta_e_kcal_per_mol": 0.00}
{"conformer": "2", "shape": "C1-C2-C3-O4 -100°; C2-C3-C5-O6 6°; C3-C5-C7-C8 -148°", "delta_e_kcal_per_mol": 0.88}

## CCC(=O)C(=O)CN

{"conformer": "1", "shape": "C1-C2-C3-O4 -1°; C2-C3-C5-O6 -2°; C3-C5-C7-N8 178°; C5-C7-N8-H16 -62°", "delta_e_kcal_per_mol": 0.00}
{"conformer": "2", "shape": "C1-C2-C3-O4 0°; C2-C3-C5-O6 4°; C3-C5-C7-N8 168°; C5-C7-N8-H16 35°", "delta_e_kcal_per_mol": 0.54}
{"conformer": "3", "shape": "C1-C2-C3-O4 -101°; C2-C3-C5-O6 5°; C3-C5-C7-N8 180°; C5-C7-N8-H16 58°", "delta_e_kcal_per_mol": 0.90}
{"conformer": "4", "shape": "C1-C2-C3-O4 -103°; C2-C3-C5-O6 10°; C3-C5-C7-N8 169°; C5-C7-N8-H16 34°", "delta_e_kcal_per_mol": 1.40}

## CCC(=O)C(=O)N(C)C

{"conformer": "1", "shape": "C1-C2-C3-O4 -2°; C2-C3-C5-O6 41°; C3-C5-N7-C8 -173°", "delta_e_kcal_per_mol": 0.00}
{"conformer": "2", "shape": "C1-C2-C3-O4 -123°; C2-C3-C5-O6 42°; C3-C5-N7-C8 3°", "delta_e_kcal_per_mol": 0.46}
{"conformer": "3", "shape": "C1-C2-C3-O4 -77°; C2-C3-C5-O6 -38°; C3-C5-N7-C8 173°", "delta_e_kcal_per_mol": 1.01}

## CCC(=O)C(=O)S

{"conformer": "1", "shape": "C1-C2-C3-O4 1°; C2-C3-C5-O6 0°; C3-C5-S7-H13 0°", "delta_e_kcal_per_mol": 0.00}
{"conformer": "2", "shape": "C1-C2-C3-O4 -101°; C2-C3-C5-O6 4°; C3-C5-S7-H13 -1°", "delta_e_kcal_per_mol": 0.88}
{"conformer": "3", "shape": "C1-C2-C3-O4 102°; C2-C3-C5-O6 -4°; C3-C5-S7-H13 -180°", "delta_e_kcal_per_mol": 1.52}

## CCC(=O)C(=O)c1ccc(N)cc1

{"conformer": "1", "shape": "C1-C2-C3-O4 0°; C2-C3-C5-O6 -41°; C3-C5-C7-C8 179°; C9-C10-N11-H21 -159°", "delta_e_kcal_per_mol": 0.00}
{"conformer": "2", "shape": "C1-C2-C3-O4 0°; C2-C3-C5-O6 37°; C3-C5-C7-C8 -175°; C9-C10-N11-H21 -24°", "delta_e_kcal_per_mol": 0.07}
{"conformer": "3", "shape": "C1-C2-C3-O4 117°; C2-C3-C5-O6 -42°; C3-C5-C7-C8 177°; C9-C10-N11-H21 -23°", "delta_e_kcal_per_mol": 0.65}
{"conformer": "4", "shape": "C1-C2-C3-O4 -80°; C2-C3-C5-O6 -32°; C3-C5-C7-C8 176°; C9-C10-N11-H21 -23°", "delta_e_kcal_per_mol": 1.18}